## Computed proton affinities (isolated molecules, 298.15 K, from a machine-learned potential, ±0.6 kcal/mol)

### OC1CCC(C(F)(F)F)CC1O

| ion formed | atom | proton affinity (kcal/mol) |
| --- | --- | --- |
| OC1CC(C(F)(F)F)CCC1[OH2+] | O | 192.4 |
| OC1CCC(C(F)(F)F)CC1[OH2+] | O | 192.1 |

### OC1CCC(Cc2ccccc2)C(O)C1

| ion formed | atom | proton affinity (kcal/mol) |
| --- | --- | --- |
| OC1CCC(Cc2ccccc2)C([OH2+])C1 | O | 204.6 |